**Reaction enthalpies from bond strengths (calculated, isolated molecules, 298.15 K, bond dissociation enthalpies in kJ/mol, ±2 kJ/mol)**

O=NCCc1cccs1 + chloromethane, CCl -> CCN=O + 2-chloromethylthiophene, ClCc1cccs1: ΔH -2.8 kJ/mol
  broken: C-C in O=NCCc1cccs1 189.4, C-Cl in chloromethane, CCl 349.7
  formed: C-C in CCN=O 256.1, C-Cl in 2-chloromethylthiophene, ClCc1cccs1 285.8